Calculated isomers (isolated molecules, 298.15 K, ±0.3 kcal/mol)

C13H10ClF3N4O2S

isomer,relative enthalpy (kcal/mol)
COc1sc(/C(Cl)=N/c2nc(C#CC(F)(F)F)c(C)[nH]2)nc1CO,0.0
COc1sc(/C(Cl)=N\c2nc(C#CC(F)(F)F)c(C)[nH]2)nc1CO,4.8

C17H29N3S

isomer,relative enthalpy (kcal/mol)
CC(C)c1nc(S)nn1CC[C@H]1CCCC[C@H]2CCC[C@@H]21,0.0
CC(C)c1nc(S)nn1CC[C@H]1CCCC[C@@H]2CCC[C@H]21,2.5
CC(C)c1nc(S)nn1CC[C@H]1CCCC[C@H]2CCC[C@H]21,3.7
CC(C)c1nc(S)nn1CC[C@H]1CCCC[C@@H]2CCC[C@@H]21,2.1

C8H12N4O4S2

isomer,relative enthalpy (kcal/mol)
O=S(=O)(c1nnsn1)[C@H]1NC[C@H]1CC1OCCO1,4.4
O=S(=O)(c1nnsn1)[C@H]1NC[C@@H]1CC1OCCO1,0.0

C7H13NO2

isomer,relative enthalpy (kcal/mol)
COC/C=C\C(=O)CCN,0.8
COC/C=C/C(=O)CCN,0.0

C10H16O4

isomer,relative enthalpy (kcal/mol)
CC(C)(C)[C@H](O)/C=C\C(=O)CC(=O)O,1.8
CC(C)(C)[C@H](O)/C=C/C(=O)CC(=O)O,0.0

C11H18N4O3

isomer,relative enthalpy (kcal/mol)
COC(=O)c1nnc([C@](C)(C(C)C)[N@@]2C[C@H]2O)[nH]1,1.6
COC(=O)c1nnc([C@](C)(C(C)C)[N@@]2C[C@@H]2O)[nH]1,0.8
COC(=O)c1nnc([C@](C)(C(C)C)[N@]2C[C@@H]2O)[nH]1,2.2
COC(=O)c1nnc([C@](C)(C(C)C)[N@]2C[C@H]2O)[nH]1,0.0